# Isomers of C13H7N9O2, calculated (isolated molecules, 298.15 K, machine-learned potential, ±0.3 kcal/mol)

isomer	enthalpy above the lowest of these (kcal/mol)
N#Cc1ccc(C(=O)Oc2c[nH]nc2/N=N/c2ccnnn2)nc1	0.0
N#Cc1ccc(C(=O)Oc2c[nH]nc2/N=N\c2ccnnn2)nc1	10.8